# Electron affinities of radicals, calculated (gas phase, 298.15 K, from a machine-learned potential, ±0.5 kcal/mol)

radical: anion, electron affinity (kcal/mol)
- NCCC[CH]C(=O)O: NCCC[CH-]C(=O)O, 41.2
- NCCCCC([O])=O: NCCCCC(=O)[O-], 82.7